Calculated acidities (isolated molecules, 298.15 K, ±0.02 eV)

NC(=O)C(O)=CC(=O)COc1ccccc1:

ion formed	atom	deprotonation enthalpy (eV)
NC(=O)C([O-])=CC(=O)COc1ccccc1	O	14.255
NC(=O)C(O)=CC(=O)[CH-]Oc1ccccc1	C	14.719
[NH-]C(=O)C(O)=CC(=O)COc1ccccc1	N	14.828

NCC(=O)C=C(O)CC(=O)O:

ion formed	atom	deprotonation enthalpy (eV)
NCC(=O)C=C([O-])CC(=O)O	O	14.109
NCC(=O)C=C(O)[CH-]C(=O)O	C	14.284

NCC(=O)C=CO:

ion formed	atom	deprotonation enthalpy (eV)
NCC(=O)C=C[O-]	O	14.691
N[CH-]C(=O)C=CO	C	15.339
[NH-]CC(=O)C=CO	N	16.801